Conformers (calculated, gas phase, atoms numbered as in the SMILES, hydrogens last, ±0.1 kcal/mol)

O=C(N[C@H]1C[C@H]2CCC[C@H]2N1)N1CCCc2ccccc21

{"conformer": "1", "shape": "O1-C2-N3-C4 -11°; C2-N3-C4-C5 177°; O1-C2-N12-C13 21°", "energy_above_the_lowest_kcal_per_mol": 0.00}
{"conformer": "2", "shape": "O1-C2-N3-C4 15°; C2-N3-C4-C5 -70°; O1-C2-N12-C13 15°; hydrogen bond N11-H···O1 2.21 Å", "energy_above_the_lowest_kcal_per_mol": 1.90}
{"conformer": "3", "shape": "O1-C2-N3-C4 10°; C2-N3-C4-C5 78°; O1-C2-N12-C13 -11°", "energy_above_the_lowest_kcal_per_mol": 1.94}
{"conformer": "4", "shape": "O1-C2-N3-C4 -8°; C2-N3-C4-C5 177°; O1-C2-N12-C13 -154°", "energy_above_the_lowest_kcal_per_mol": 2.85}
{"conformer": "5", "shape": "O1-C2-N3-C4 -19°; C2-N3-C4-C5 144°; O1-C2-N12-C13 -28°", "energy_above_the_lowest_kcal_per_mol": 3.02}

O=C(N[C@H]1C[C@H]2CCC[C@@H]2N1)N1CCCc2ccccc21

{"conformer": "1", "shape": "O1-C2-N3-C4 -2°; C2-N3-C4-C5 180°; O1-C2-N12-C13 24°", "energy_above_the_lowest_kcal_per_mol": 0.00}
{"conformer": "2", "shape": "O1-C2-N3-C4 -3°; C2-N3-C4-C5 -180°; O1-C2-N12-C13 22°", "energy_above_the_lowest_kcal_per_mol": 0.00}
{"conformer": "3", "shape": "O1-C2-N3-C4 -7°; C2-N3-C4-C5 71°; O1-C2-N12-C13 21°", "energy_above_the_lowest_kcal_per_mol": 0.71}
{"conformer": "4", "shape": "O1-C2-N3-C4 10°; C2-N3-C4-C5 174°; O1-C2-N12-C13 -11°", "energy_above_the_lowest_kcal_per_mol": 0.82}
{"conformer": "5", "shape": "O1-C2-N3-C4 -10°; C2-N3-C4-C5 73°; O1-C2-N12-C13 -24°", "energy_above_the_lowest_kcal_per_mol": 1.05}